**Conformers, calculated (gas phase, atoms numbered as in the SMILES, hydrogens last, from a machine-learned potential, ±0.4 kJ/mol)**

CC#Cc1cccc(Cc2ccc(Cl)cc2)c1:

{"conformer": "1", "shape": "C7-C8-C9-C10 -66°; C8-C9-C10-C11 -40°", "delta_e_kj_per_mol": 0.0}
{"conformer": "2", "shape": "C7-C8-C9-C10 -68°; C8-C9-C10-C11 112°", "delta_e_kj_per_mol": 0.3}
{"conformer": "3", "shape": "C7-C8-C9-C10 -125°; C8-C9-C10-C11 -116°", "delta_e_kj_per_mol": 0.3}
{"conformer": "4", "shape": "C7-C8-C9-C10 138°; C8-C9-C10-C11 119°", "delta_e_kj_per_mol": 0.4}
{"conformer": "5", "shape": "C7-C8-C9-C10 -118°; C8-C9-C10-C11 64°", "delta_e_kj_per_mol": 0.4}

CC#Cc1cccc(Cc2ccc(OC)cc2)c1:

{"conformer": "1", "shape": "C7-C8-C9-C10 54°; C8-C9-C10-C11 62°; C12-C13-O14-C15 180°", "delta_e_kj_per_mol": 0.0}
{"conformer": "2", "shape": "C7-C8-C9-C10 -61°; C8-C9-C10-C11 -53°; C12-C13-O14-C15 -179°", "delta_e_kj_per_mol": 0.0}
{"conformer": "3", "shape": "C7-C8-C9-C10 -129°; C8-C9-C10-C11 -117°; C12-C13-O14-C15 0°", "delta_e_kj_per_mol": 0.3}
{"conformer": "4", "shape": "C7-C8-C9-C10 -117°; C8-C9-C10-C11 54°; C12-C13-O14-C15 180°", "delta_e_kj_per_mol": 0.4}
{"conformer": "5", "shape": "C7-C8-C9-C10 56°; C8-C9-C10-C11 -115°; C12-C13-O14-C15 -179°", "delta_e_kj_per_mol": 0.6}

CC#Cc1cccc(Cc2cccs2)c1:

{"conformer": "1", "shape": "C7-C8-C9-C10 -93°; C8-C9-C10-C11 -2°", "delta_e_kj_per_mol": 0.0}
{"conformer": "2", "shape": "C7-C8-C9-C10 -43°; C8-C9-C10-C11 121°", "delta_e_kj_per_mol": 0.0}
{"conformer": "3", "shape": "C7-C8-C9-C10 -66°; C8-C9-C10-C11 125°", "delta_e_kj_per_mol": 0.1}
{"conformer": "4", "shape": "C7-C8-C9-C10 146°; C8-C9-C10-C11 108°", "delta_e_kj_per_mol": 0.2}
{"conformer": "5", "shape": "C7-C8-C9-C10 -132°; C8-C9-C10-C11 -106°", "delta_e_kj_per_mol": 0.3}